Calculated isomers (isolated molecules, 298.15 K, from a machine-learned potential, ±0.2 kcal/mol)

**C8H10O2**

isomer	relative enthalpy (kcal/mol)
C=CCC(=O)/C=C\C(C)=O	4.1
C=CCC(=O)/C=C/C(C)=O	0.0

**C4H7NO2**

isomer	relative enthalpy (kcal/mol)
CC/C=C/[N+](=O)[O-]	0.0
CC/C=C\[N+](=O)[O-]	2.6

**C11H11ClO**

isomer	relative enthalpy (kcal/mol)
ClC/C=C\C=C/Oc1ccccc1	1.4
ClC/C=C/C=C\Oc1ccccc1	0.0
ClC/C=C\C=C\Oc1ccccc1	1.6
ClC/C=C/C=C/Oc1ccccc1	0.4

**C9H14O4**

isomer	relative enthalpy (kcal/mol)
CC(=O)C[C@H](C)OC(=O)C[C@@H]1CO1	0.4
CC(=O)C[C@H](C)OC(=O)C[C@H]1CO1	0.0